## Computed isomers (isolated molecules, 298.15 K)

### C9H14O (±0.8 kJ/mol)

isomer: relative enthalpy (kJ/mol)
CC[C@@H]1C[C@@H]1/C=C\C(C)=O: 12
CC[C@@H]1C[C@H]1/C=C\C(C)=O: 6
CC[C@@H]1C[C@@H]1/C=C/C(C)=O: 4
CC[C@@H]1C[C@H]1/C=C/C(C)=O: 0

### C10H10N2O3 (±1 kJ/mol)

CO/N=C\C=C/c1ccc([N+](=O)[O-])cc1: 15
CO/N=C/C=C\c1ccc([N+](=O)[O-])cc1: 11
CO/N=C\C=C\c1ccc([N+](=O)[O-])cc1: 4
CO/N=C/C=C/c1ccc([N+](=O)[O-])cc1: 0

### C4H10O4 (±0.8 kJ/mol)

CO[C@@H](O)[C@H](O)CO: 10
CO[C@@H](O)[C@@H](O)CO: 0

### C8H10O4 (±0.9 kJ/mol)

C#C[C@@H]1COCC[C@]1(O)C(=O)O: 9
C#C[C@@H]1COCC[C@@]1(O)C(=O)O: 0

### C10H8ClN (±2 kJ/mol)

C/C(Cl)=C/c1ccc(C#N)cc1: 99
C=Cc1ccc2c(Cl)c[nH]c2c1: 88
C=Cc1c[nH]c2cc(Cl)ccc12: 78
C=Cc1cc2cccc(Cl)c2[nH]1: 64
Clc1ccc(-c2ccccc2)[nH]1: 60
Clc1ccc(-c2ccc[nH]2)cc1: 51
Nc1ccc2cccc(Cl)c2c1: 0

### C11H10N2 (±2 kJ/mol)

Nc1cncc(-c2ccccc2)c1: 12
Nc1cnccc1-c1ccccc1: 11
Nc1ccncc1-c1ccccc1: 0